Computed conformers (gas phase, atoms numbered as in the SMILES, hydrogens last, machine-learned potential, ±0.1 kcal/mol):

**CCC[P@](c1nn[nH]n1)[C@@H](C)C(=O)[C@](O)(C#N)NC**

conformer	shape	ΔE (kcal/mol)
1	C1-C2-C3-P4 171°; C2-C3-P4-C5 -180°; C3-P4-C5-N6 -142°; C3-P4-C10-C11 -90°; P4-C10-C12-O13 -78°; hydrogen bond O15-H···N6 1.88 Å	0.00
2	C1-C2-C3-P4 55°; C2-C3-P4-C5 178°; C3-P4-C5-N6 -141°; C3-P4-C10-C11 -90°; P4-C10-C12-O13 -82°; hydrogen bond O15-H···N6 1.88 Å	0.15
3	C1-C2-C3-P4 56°; C2-C3-P4-C5 179°; C3-P4-C5-N6 -141°; C3-P4-C10-C11 -90°; P4-C10-C12-O13 -80°; hydrogen bond O15-H···N6 1.88 Å	0.68
4	C1-C2-C3-P4 174°; C2-C3-P4-C5 -175°; C3-P4-C5-N6 -49°; C3-P4-C10-C11 169°; P4-C10-C12-O13 -27°; hydrogen bond O15-H···O13 1.94 Å	2.67
5	C1-C2-C3-P4 177°; C2-C3-P4-C5 171°; C3-P4-C5-N6 2°; C3-P4-C10-C11 38°; P4-C10-C12-O13 -112°; hydrogen bond O15-H···N9 2.12 Å	3.26

**CC(C)C[C@H](Br)CC#N**

conformer	shape	ΔE (kcal/mol)
1	C1-C2-C4-C5 -179°; C2-C4-C5-Br6 -61°; C4-C5-C7-C8 -64°	0.00
2	C1-C2-C4-C5 -179°; C2-C4-C5-Br6 -60°; C4-C5-C7-C8 56°	0.74
3	C1-C2-C4-C5 -179°; C2-C4-C5-Br6 -180°; C4-C5-C7-C8 51°	0.96
4	C1-C2-C4-C5 -56°; C2-C4-C5-Br6 -59°; C4-C5-C7-C8 -173°	1.02
5	C1-C2-C4-C5 178°; C2-C4-C5-Br6 -176°; C4-C5-C7-C8 -176°	1.84

**NC(=O)CC(=O)/C=C\CCc1ccccc1**

conformer	shape	ΔE (kcal/mol)
1	H17-N1-C2-O3 -9°; N1-C2-C4-C5 -27°; C2-C4-C5-O6 16°; C4-C5-C7-C8 -137°; C7-C8-C9-C10 98°; hydrogen bond N1-H···O6 1.95 Å	0.00
2	H17-N1-C2-O3 -8°; N1-C2-C4-C5 -27°; C2-C4-C5-O6 18°; C4-C5-C7-C8 -162°; C7-C8-C9-C10 -89°; hydrogen bond N1-H···O6 1.95 Å	1.43
3	H17-N1-C2-O3 -9°; N1-C2-C4-C5 -37°; C2-C4-C5-O6 31°; C4-C5-C7-C8 -163°; C7-C8-C9-C10 -90°; hydrogen bond N1-H···O6 1.97 Å	1.57
4	H17-N1-C2-O3 8°; N1-C2-C4-C5 32°; C2-C4-C5-O6 -25°; C4-C5-C7-C8 -166°; C7-C8-C9-C10 -92°; hydrogen bond N1-H···O6 1.96 Å	1.63
5	H17-N1-C2-O3 168°; N1-C2-C4-C5 23°; C2-C4-C5-O6 -16°; C4-C5-C7-C8 -178°; C7-C8-C9-C10 173°; hydrogen bond N1-H···O6 1.94 Å	2.19

**CC(=O)O[C@H](O)C(=O)CCO**

conformer	shape	ΔE (kcal/mol)
1	C1-C2-O4-C5 178°; C2-O4-C5-O6 72°; O4-C5-O6-H16 -94°; O4-C5-C7-O8 -31°; C5-C7-C9-C10 -93°; hydrogen bond O6-H···O11 1.83 Å; hydrogen bond O11-H···O3 1.87 Å	0.00
2	C1-C2-O4-C5 175°; C2-O4-C5-O6 66°; O4-C5-O6-H16 -65°; O4-C5-C7-O8 -28°; C5-C7-C9-C10 173°; hydrogen bond O6-H···O3 2.09 Å; hydrogen bond O11-H···O8 2.23 Å	2.16
3	C1-C2-O4-C5 180°; C2-O4-C5-O6 -141°; O4-C5-O6-H16 -93°; O4-C5-C7-O8 104°; C5-C7-C9-C10 126°; hydrogen bond O6-H···O8 2.06 Å	3.58
4	C1-C2-O4-C5 -177°; C2-O4-C5-O6 -179°; O4-C5-O6-H16 -66°; O4-C5-C7-O8 35°; C5-C7-C9-C10 72°; hydrogen bond O11-H···O3 2.00 Å	4.06
5	C1-C2-O4-C5 -169°; C2-O4-C5-O6 70°; O4-C5-O6-H16 -116°; O4-C5-C7-O8 137°; C5-C7-C9-C10 -46°; hydrogen bond O6-H···O8 2.05 Å	4.18

**CC(C)(C)[C@H](COCc1nnc2ccccc2n1)C1COC1**

conformer	shape	ΔE (kcal/mol)
1	C1-C2-C5-C6 74°; C2-C5-C6-O7 -72°; C5-C6-O7-C8 164°; C6-O7-C8-C9 -76°; O7-C8-C9-N10 104°	0.00
2	C1-C2-C5-C6 -160°; C2-C5-C6-O7 -65°; C5-C6-O7-C8 -175°; C6-O7-C8-C9 65°; O7-C8-C9-N10 44°	0.21
3	C1-C2-C5-C6 -170°; C2-C5-C6-O7 -72°; C5-C6-O7-C8 -177°; C6-O7-C8-C9 177°; O7-C8-C9-N10 -88°	0.90
4	C1-C2-C5-C6 64°; C2-C5-C6-O7 81°; C5-C6-O7-C8 180°; C6-O7-C8-C9 66°; O7-C8-C9-N10 -112°	1.22
5	C1-C2-C5-C6 -42°; C2-C5-C6-O7 -66°; C5-C6-O7-C8 -178°; C6-O7-C8-C9 174°; O7-C8-C9-N10 152°	1.29

**N#C[C@H]1C[C@H]1/C=C/C1CCC1**

conformer	shape	ΔE (kcal/mol)
1	C4-C5-C6-C7 -148°; C6-C7-C8-C9 125°	0.00
2	C4-C5-C6-C7 -23°; C6-C7-C8-C9 -114°	0.96
3	C4-C5-C6-C7 -18°; C6-C7-C8-C9 137°	1.83